Calculated conformers of CN(C)C[C@@H](O)[C@@H](O)CCl (gas phase, atoms numbered as in the SMILES, hydrogens last, from a machine-learned potential, ±0.4 kJ/mol):

| conformer | shape | relative energy (kJ/mol) |
| --- | --- | --- |
| 1 | C1-N2-C4-C5 75°; N2-C4-C5-O6 47°; C4-C5-O6-H20 -28°; C4-C5-C7-O8 61°; C5-C7-O8-H22 172°; hydrogen bond O6-H···N2 2.08 Å | 0.0 |
| 2 | C1-N2-C4-C5 -162°; N2-C4-C5-O6 49°; C4-C5-O6-H20 -30°; C4-C5-C7-O8 59°; C5-C7-O8-H22 79°; hydrogen bond O6-H···N2 2.11 Å | 1.3 |
| 3 | C1-N2-C4-C5 -150°; N2-C4-C5-O6 -71°; C4-C5-O6-H20 97°; C4-C5-C7-O8 -72°; C5-C7-O8-H22 53°; hydrogen bond O6-H···O8 2.14 Å; hydrogen bond O8-H···N2 1.93 Å | 4.1 |
| 4 | C1-N2-C4-C5 -161°; N2-C4-C5-O6 52°; C4-C5-O6-H20 -34°; C4-C5-C7-O8 -177°; C5-C7-O8-H22 41°; hydrogen bond O6-H···N2 2.13 Å; hydrogen bond O8-H···O6 2.13 Å | 7.5 |
| 5 | C1-N2-C4-C5 -161°; N2-C4-C5-O6 45°; C4-C5-O6-H20 -27°; C4-C5-C7-O8 -63°; C5-C7-O8-H22 -50°; hydrogen bond O6-H···N2 2.06 Å; hydrogen bond O8-H···O6 2.24 Å | 7.5 |